## Vibrations of Nc1ccc(CSCCCl)cc1, C9H12ClNS (calculated, isolated molecules, harmonic)

Harmonic vibrations (cm^-1): 30, 47, 80, 84, 142, 170, 220, 249, 283, 307, 320, 372, 401, 418, 484, 538, 630, 650, 689, 728, 741, 752, 777, 788, 831, 844, 856, 886, 952, 971, 992, 1033, 1066, 1090, 1140, 1146, 1179, 1198, 1230, 1242, 1276, 1305, 1308, 1327, 1343, 1358, 1467, 1468, 1477, 1492, 1558, 1632, 1657, 1675, 3053, 3066, 3106, 3109, 3122, 3167, 3169, 3178, 3183, 3186, 3567, 3669
Zero-point energy: 122.2 kcal/mol
Entropy at 298.15 K (vibrations below 60 cm^-1 counted as 60): 467.6 J/(mol K)
Rotational constants (GHz): 0.819, 0.529, 0.369